Calculated binding of pairs of molecules (isolated molecules, best geometry found, against the relaxed molecules far apart, ±0.1 kcal/mol)

pair: energy gained on contact (kcal/mol), closest contact
- c1cc[nH+]cc1 with C1CCCCC1: 1.2, H···H 1.96 Å
- [SiH3]C[C@@H]1CO1 with COC=O: 4.4, O···H 2.37 Å
- NC(=O)NCl with Clc1ccccc1: 4.8, H···C 2.95 Å
- C=C=CCC with O=c1cc[nH]c(=O)[nH]1: 5.6, C···H 2.35 Å
- N#CCC(=N)O with CC#N: 6.2, H···N 2.54 Å
- O=C(O)NCl with C#N: 6.4, H···N 2.03 Å

21
[SiH3]C[C@@H]1CO1 and COC=O, energy gained on contact 4.4 kcal/mol
Si -1.958 1.215 -2.938
C -1.371 1.990 -1.328
C -0.376 1.136 -0.590
C 0.844 0.652 -1.229
O -0.270 -0.233 -1.037
H -2.794 0.030 -2.684
H -2.777 2.222 -3.646
H -0.826 0.853 -3.812
H -2.253 2.159 -0.707
H -0.942 2.975 -1.528
H -0.346 1.219 0.489
H 1.037 0.906 -2.263
H 1.704 0.433 -0.610
C 1.671 -2.360 3.594
O 0.904 -2.581 2.403
C 0.770 -1.506 1.626
O 1.237 -0.422 1.865
H 2.681 -2.051 3.338
H 1.206 -1.590 4.203
H 1.681 -3.310 4.115
H 0.179 -1.738 0.738

20
NC(=O)NCl and Clc1ccccc1, energy gained on contact 4.8 kcal/mol
N 0.025 -0.158 -1.963
C 1.113 -0.920 -1.697
O 2.264 -0.552 -1.790
N 0.867 -2.227 -1.238
Cl -0.642 -2.964 -1.588
H -0.874 -0.446 -1.622
H 0.207 0.829 -1.988
H 1.621 -2.843 -1.505
Cl -3.331 -0.012 1.008
C -1.658 0.437 1.083
C -1.293 1.746 0.794
C 0.054 2.093 0.834
C 1.017 1.143 1.159
C 0.631 -0.160 1.452
C -0.711 -0.523 1.415
H -2.052 2.473 0.544
H 0.347 3.109 0.611
H 2.062 1.413 1.173
H 1.376 -0.905 1.692
H -1.022 -1.535 1.626